Electron affinities of radicals (calculated, gas phase, 298.15 K, machine-learned potential, ±0.4 kcal/mol)

| radical | anion | electron affinity (kcal/mol) |
| --- | --- | --- |
| [NH]Cc1nnn[nH]1 | [NH-]Cc1nnn[nH]1 | 44.1 |
| NCC1=NN=N[N]1 | NCc1nnn[n-]1 | 93.1 |